Computed conformers (gas phase, atoms numbered as in the SMILES, hydrogens last, ±0.1 kcal/mol)

**O=[N+]([O-])c1ccc(/C=C/C=C\C=C\Br)cc1**

| conformer | shape | relative energy (kcal/mol) |
| --- | --- | --- |
| 1 | O1-N2-C4-C5 180°; C6-C7-C8-C9 -1°; C8-C9-C10-C11 -180°; C10-C11-C12-C13 180° | 0.00 |
| 2 | O1-N2-C4-C5 179°; C6-C7-C8-C9 172°; C8-C9-C10-C11 173°; C10-C11-C12-C13 -42° | 2.83 |
| 3 | O1-N2-C4-C5 -179°; C6-C7-C8-C9 14°; C8-C9-C10-C11 40°; C10-C11-C12-C13 -174° | 3.26 |

**O=[N+]([O-])c1ccc(/C=C/C=C/C=C\CF)cc1**

| conformer | shape | relative energy (kcal/mol) |
| --- | --- | --- |
| 1 | O1-N2-C4-C5 -180°; C6-C7-C8-C9 -2°; C8-C9-C10-C11 180°; C10-C11-C12-C13 178°; C12-C13-C14-F15 127° | 0.00 |
| 2 | O1-N2-C4-C5 1°; C6-C7-C8-C9 -166°; C8-C9-C10-C11 -179°; C10-C11-C12-C13 -36°; C12-C13-C14-F15 89° | 2.17 |
| 3 | O1-N2-C4-C5 1°; C6-C7-C8-C9 175°; C8-C9-C10-C11 178°; C10-C11-C12-C13 -34°; C12-C13-C14-F15 -146° | 2.35 |
| 4 | O1-N2-C4-C5 -1°; C6-C7-C8-C9 14°; C8-C9-C10-C11 26°; C10-C11-C12-C13 180°; C12-C13-C14-F15 123° | 3.35 |
| 5 | O1-N2-C4-C5 180°; C6-C7-C8-C9 13°; C8-C9-C10-C11 30°; C10-C11-C12-C13 36°; C12-C13-C14-F15 142° | 5.49 |

**O=[N+]([O-])c1ccc(/C=C/C=C\C=C/CF)cc1**

| conformer | shape | relative energy (kcal/mol) |
| --- | --- | --- |
| 1 | O1-N2-C4-C5 -1°; C6-C7-C8-C9 -176°; C8-C9-C10-C11 -178°; C10-C11-C12-C13 177°; C12-C13-C14-F15 131° | 0.00 |
| 2 | O1-N2-C4-C5 0°; C6-C7-C8-C9 180°; C8-C9-C10-C11 -180°; C10-C11-C12-C13 -180°; C12-C13-C14-F15 0° | 0.77 |
| 3 | O1-N2-C4-C5 -1°; C6-C7-C8-C9 6°; C8-C9-C10-C11 -174°; C10-C11-C12-C13 51°; C12-C13-C14-F15 134° | 1.37 |
| 4 | O1-N2-C4-C5 -1°; C6-C7-C8-C9 14°; C8-C9-C10-C11 37°; C10-C11-C12-C13 -170°; C12-C13-C14-F15 131° | 3.31 |

**O=[N+]([O-])c1ccc(/C=C/C=C\C=C\CF)cc1**

| conformer | shape | relative energy (kcal/mol) |
| --- | --- | --- |
| 1 | O1-N2-C4-C5 -180°; C6-C7-C8-C9 176°; C8-C9-C10-C11 179°; C10-C11-C12-C13 -179°; C12-C13-C14-F15 0° | 0.00 |
| 2 | O1-N2-C4-C5 -180°; C6-C7-C8-C9 -3°; C8-C9-C10-C11 -174°; C10-C11-C12-C13 43°; C12-C13-C14-F15 118° | 2.79 |
| 3 | O1-N2-C4-C5 -1°; C6-C7-C8-C9 169°; C8-C9-C10-C11 -38°; C10-C11-C12-C13 175°; C12-C13-C14-F15 2° | 3.50 |
| 4 | O1-N2-C4-C5 -180°; C6-C7-C8-C9 165°; C8-C9-C10-C11 -40°; C10-C11-C12-C13 172°; C12-C13-C14-F15 -123° | 3.67 |

**OB(O)/C=C/C=C/C=C/Br**

| conformer | shape | relative energy (kcal/mol) |
| --- | --- | --- |
| 1 | H11-O1-B2-O3 0°; O1-B2-O3-H12 -180°; O1-B2-C4-C5 0°; C4-C5-C6-C7 -180°; C6-C7-C8-C9 -179° | 0.00 |
| 2 | H11-O1-B2-O3 0°; O1-B2-O3-H12 0°; O1-B2-C4-C5 1°; C4-C5-C6-C7 -179°; C6-C7-C8-C9 -179° | 2.44 |
| 3 | H11-O1-B2-O3 1°; O1-B2-O3-H12 -179°; O1-B2-C4-C5 2°; C4-C5-C6-C7 -179°; C6-C7-C8-C9 -28° | 3.13 |
| 4 | H11-O1-B2-O3 0°; O1-B2-O3-H12 0°; O1-B2-C4-C5 179°; C4-C5-C6-C7 20°; C6-C7-C8-C9 -180° | 5.54 |

**OB(O)/C=C/C=C/C=C\Br**

| conformer | shape | relative energy (kcal/mol) |
| --- | --- | --- |
| 1 | H11-O1-B2-O3 0°; O1-B2-O3-H12 -180°; O1-B2-C4-C5 1°; C4-C5-C6-C7 -179°; C6-C7-C8-C9 -179° | 0.00 |
| 2 | H11-O1-B2-O3 -180°; O1-B2-O3-H12 0°; O1-B2-C4-C5 0°; C4-C5-C6-C7 -180°; C6-C7-C8-C9 -180° | 0.38 |
| 3 | H11-O1-B2-O3 0°; O1-B2-O3-H12 0°; O1-B2-C4-C5 1°; C4-C5-C6-C7 -180°; C6-C7-C8-C9 180° | 2.38 |